**Calculated heats of reaction (gas phase, 298.15 K, ±1.8 to 5 kJ/mol)**

reaction: type, ΔH (kJ/mol), ΔG (kJ/mol), log10 K
CC(C)(CCc1ccccc1)C(=O)O + chlorine (ClCl) -> CC(CCl)(CCc1ccccc1)C(=O)O + hydrogen chloride (Cl): chlorination of a saturated carbon, -114.8, -109.0, 19.1
CC(C)(CCc1ccccc1)C(=O)O + methylamine (CN) -> CNC(=O)C(C)(C)CCc1ccccc1 + water (O): condensation of the acid with methylamine, -24.6, -18.1, 3.2
CC(C)(CCc1ccccc1)C(=O)O + chlorine (ClCl) -> CC(C)(CCc1cccc(Cl)c1)C(=O)O + hydrogen chloride (Cl): chlorination of the aromatic ring, -124.1, -120.9, 21.2
CC(C)(CCc1ccccc1)C(=O)O + chlorine (ClCl) -> CC(C)(CCc1ccc(Cl)cc1)C(=O)O + hydrogen chloride (Cl): chlorination of the aromatic ring, -123.3, -120.6, 21.1
C#CC=CCO + hydrogen ([H][H]) -> C#CCCCO: hydrogenation of the C=C bond, -116.8, -79.9, 14.0
C#CC=CCO + chlorine (ClCl) -> C#CC=CC(O)Cl + hydrogen chloride (Cl): chlorination of a saturated carbon, -137.5, -134.1, 23.5
C#CC=CCO -> C#CC=CC=O + hydrogen ([H][H]): loss of hydrogen from the alcohol, 61.6, 27.0, -4.7
C#CC=CCO + hydrogen bromide (Br) -> C#CCC(Br)CO: addition of hydrogen bromide to the C=C bond, -71.0, -24.1, 4.2
CNc1c(C(C)(C)CC#N)ccc(NC(C)C)c1C(C)=O + methanol (CO) -> CNc1c(C(C)(C)CC#N)ccc(NC(C)C)c1C(C)(O)OC: addition of methanol to the carbonyl group, 3.2, 60.9, -10.7
CNc1c(C(C)(C)CC#N)ccc(NC(C)C)c1C(C)=O + methylamine (CN) -> CN=C(C)c1c(NC(C)C)ccc(C(C)(C)CC#N)c1NC + water (O): imine formation with methylamine, -7.6, -5.1, 0.9
CNc1c(C(C)(C)CC#N)ccc(NC(C)C)c1C(C)=O + chlorine (ClCl) -> CNc1c(C(C)(C)CC#N)cc(Cl)c(NC(C)C)c1C(C)=O + hydrogen chloride (Cl): chlorination of the aromatic ring, -117.0, -115.0, 20.2
CNc1c(C(C)(C)CC#N)ccc(NC(C)C)c1C(C)=O + hydroxylamine (NO) -> CNc1c(C(C)(C)CC#N)ccc(NC(C)C)c1C(C)=NO + water (O): oxime formation, -42.8, -37.8, 6.6